Acidities (computed, isolated molecules, 298.15 K, from a machine-learned potential, ±0.5 kcal/mol):

C#Cc1cnc(NC(C)=O)cn1:

ion formed	atom	deprotonation enthalpy (kcal/mol)
C#Cc1cnc([N-]C(C)=O)cn1	N	340.4
C#Cc1cnc(NC([CH2-])=O)cn1	C	356.3
[C-]#Cc1cnc(NC(C)=O)cn1	C	364.1

C#Cc1cnc(O)cn1:

ion formed	atom	deprotonation enthalpy (kcal/mol)
C#Cc1cnc([O-])cn1	O	332.8
[C-]#Cc1cnc(O)cn1	C	365.8

C#Cc1cnc(OC(C)=O)cn1:

ion formed	atom	deprotonation enthalpy (kcal/mol)
C#Cc1cnc(OC([CH2-])=O)cn1	C	351.3
[C-]#Cc1cnc(OC(C)=O)cn1	C	361.0